Bond lengths and angles of CC[C@@H](C)OS(C)(=O)=O (calculated, gas phase, atoms numbered as in the SMILES, hydrogens last)

bond	length (Å)
C1-C2	1.520
C2-C3	1.513
C3-C4	1.510
C3-O5	1.469
O5-S6	1.576
S6-C7	1.753
S6=O8	1.427
S6=O9	1.426
C1-H10	1.088
C1-H11	1.090
C1-H12	1.088
C2-H13	1.092
C2-H14	1.092
C3-H15	1.092
C4-H16	1.087
C4-H17	1.089
C4-H18	1.089
C7-H19	1.087
C7-H20	1.085
C7-H21	1.085

angle	value (degrees)
C1-C2-C3	113.2
C2-C3-C4	113.9
C2-C3-O5	106.6
C4-C3-O5	108.1
C3-O5-S6	115.4
O5-S6-C7	97.6
O5-S6-O8	109.5
O5-S6-O9	109.5
C7-S6-O8	109.9
C7-S6-O9	109.6
O8-S6-O9	118.7